**Bond dissociation enthalpy by substituent (computed, gas phase, 298.15 K, from a machine-learned potential, ±0.02 eV)**

| substituent | molecule | product | bond dissociation enthalpy (eV) |
| --- | --- | --- | --- |
| isopropyl | COc1cccc2ccc(C(C)C)cc12 | COc1cccc2[c]cc(C(C)C)cc12 + [H] | 4.894 |
| aminomethyl | COc1cccc2ccc(CN)cc12 | COc1cccc2[c]cc(CN)cc12 + [H] | 4.895 |
| ethyl | CCc1ccc2cccc(OC)c2c1 | CCc1c[c]c2cccc(OC)c2c1 + [H] | 4.897 |
| methyl | COc1cccc2ccc(C)cc12 | COc1cccc2[c]cc(C)cc12 + [H] | 4.899 |
| vinyl | C=Cc1ccc2cccc(OC)c2c1 | C=Cc1c[c]c2cccc(OC)c2c1 + [H] | 4.901 |
| phenyl | COc1cccc2ccc(-c3ccccc3)cc12 | COc1cccc2[c]cc(-c3ccccc3)cc12 + [H] | 4.903 |
| amino | COc1cccc2ccc(N)cc12 | COc1cccc2[c]cc(N)cc12 + [H] | 4.903 |
| H | COc1cccc2ccccc12 | COc1cccc2[c]cccc12 + [H] | 4.904 |
| acetamido | COc1cccc2ccc(NC(C)=O)cc12 | COc1cccc2[c]cc(NC(C)=O)cc12 + [H] | 4.905 |
| methylthio | COc1cccc2ccc(SC)cc12 | COc1cccc2[c]cc(SC)cc12 + [H] | 4.906 |
| methoxy | COc1ccc2cccc(OC)c2c1 | COc1c[c]c2cccc(OC)c2c1 + [H] | 4.908 |
| formyl | COc1cccc2ccc(C=O)cc12 | COc1cccc2[c]cc(C=O)cc12 + [H] | 4.908 |
| mercapto | COc1cccc2ccc(S)cc12 | COc1cccc2[c]cc(S)cc12 + [H] | 4.910 |
| carbamoyl | COc1cccc2ccc(C(N)=O)cc12 | COc1cccc2[c]cc(C(N)=O)cc12 + [H] | 4.911 |
| acetoxy | COc1cccc2ccc(OC(C)=O)cc12 | COc1cccc2[c]cc(OC(C)=O)cc12 + [H] | 4.917 |
| carboxy | COc1cccc2ccc(C(=O)O)cc12 | COc1cccc2[c]cc(C(=O)O)cc12 + [H] | 4.919 |
| methylsulfonyl | COc1cccc2ccc(S(C)(=O)=O)cc12 | COc1cccc2[c]cc(S(C)(=O)=O)cc12 + [H] | 4.922 |
| trifluoromethyl | COc1cccc2ccc(C(F)(F)F)cc12 | COc1cccc2[c]cc(C(F)(F)F)cc12 + [H] | 4.929 |
| cyano | COc1cccc2ccc(C#N)cc12 | COc1cccc2[c]cc(C#N)cc12 + [H] | 4.931 |
| nitro | COc1cccc2ccc([N+](=O)[O-])cc12 | COc1cccc2[c]cc([N+](=O)[O-])cc12 + [H] | 4.935 |